Geometry of C[C@@H](c1ccnnn1)[C@@H]1CC[C@@]23CC[C@H]2CCNCO[C@H]13, C16H24N4O (computed, isolated molecules, Å, at the energy minimum)

Rotational constants (GHz): 0.515, 0.253, 0.239

45
C[C@@H](c1ccnnn1)[C@@H]1CC[C@@]23CC[C@H]2CCNCO[C@H]13
C -2.2488 2.9501 1.2633
C -1.6167 1.9489 0.2986
C -0.4255 2.5512 -0.3953
C -0.2241 2.4227 -1.7621
C 0.8819 3.0656 -2.2702
N 1.7296 3.7521 -1.4941
N 1.4951 3.8291 -0.1987
N 0.4342 3.2581 0.3508
C -1.3415 0.6192 1.0223
C -0.3392 0.6636 2.2065
C 0.5869 -0.5638 2.0320
C 0.7129 -0.6309 0.5090
C 1.8704 0.3137 0.0620
C 2.7797 -0.9442 0.0460
C 1.4895 -1.7384 -0.2118
C 1.2250 -3.2055 0.0132
C -0.1787 -3.5834 -0.5216
N -0.5651 -2.8422 -1.7238
C -1.5694 -1.8160 -1.6248
O -1.0963 -0.5367 -1.2117
C -0.7649 -0.5203 0.1641
H -1.5587 3.2048 2.0644
H -3.1522 2.5240 1.6993
H -2.5172 3.8718 0.7482
H -2.3362 1.7160 -0.4900
H -0.8925 1.8386 -2.3764
H 1.1328 3.0472 -3.3215
H -2.3232 0.3069 1.3876
H -0.8435 0.6701 3.1709
H 0.2587 1.5732 2.1441
H 0.1135 -1.4668 2.4278
H 1.5385 -0.4314 2.5440
H 1.7285 0.6870 -0.9503
H 2.1336 1.1329 0.7276
H 3.2026 -1.1359 1.0319
H 3.5660 -0.9954 -0.7042
H 1.2627 -1.5611 -1.2658
H 1.9780 -3.7844 -0.5273
H 1.2969 -3.4870 1.0665
H -0.1971 -4.6506 -0.7438
H -0.9261 -3.4204 0.2604
H -0.7434 -3.4421 -2.5100
H -1.9903 -1.6631 -2.6156
H -2.3709 -2.1015 -0.9275
H -1.1954 -1.4258 0.6059